**Effects of one substituent (calculated, isolated molecules, 298.15 K, ±3 kJ/mol)**

**Bond dissociation enthalpy**

substituent: molecule | product | bond dissociation enthalpy (kJ/mol)
cyano: N#Cc1cccc(S(=O)(=O)NCCN)c1 | N#Cc1c[c]ccc1 + NCCN[S](=O)=O | 352.0
methylthio: CSc1cccc(S(=O)(=O)NCCN)c1 | CSc1c[c]ccc1 + NCCN[S](=O)=O | 352.2
fluoro: NCCNS(=O)(=O)c1cccc(F)c1 | NCCN[S](=O)=O + Fc1c[c]ccc1 | 352.7
ethyl: CCc1cccc(S(=O)(=O)NCCN)c1 | CCc1c[c]ccc1 + NCCN[S](=O)=O | 355.6
methoxy: COc1cccc(S(=O)(=O)NCCN)c1 | COc1c[c]ccc1 + NCCN[S](=O)=O | 355.4

bromo: COC(=O)COC(=O)c1cccc(Br)c1 | COC(=O)COC(=O)c1[c]c(Br)ccc1 + [H] | 481.6
cyclopropyl: COC(=O)COC(=O)c1cccc(C2CC2)c1 | COC(=O)COC(=O)c1[c]c(C2CC2)ccc1 + [H] | 473.6
aminomethyl: COC(=O)COC(=O)c1cccc(CN)c1 | COC(=O)COC(=O)c1[c]c(CN)ccc1 + [H] | 475.5
carboxy: COC(=O)COC(=O)c1cccc(C(=O)O)c1 | COC(=O)COC(=O)c1[c]c(C(=O)O)ccc1 + [H] | 481.1
acetamido: COC(=O)COC(=O)c1cccc(NC(C)=O)c1 | COC(=O)COC(=O)c1[c]c(NC(C)=O)ccc1 + [H] | 478.5

**Deprotonation enthalpy**

substituent: molecule | product | deprotonation enthalpy (kJ/mol)
methoxy: COCC(=O)OCC1CC1 | CO[CH-]C(=O)OCC1CC1 | 1546.2
cyano: N#CCC(=O)OCC1CC1 | N#C[CH-]C(=O)OCC1CC1 | 1421.3
trifluoromethyl: O=C(CC(F)(F)F)OCC1CC1 | O=C([CH-]C(F)(F)F)OCC1CC1 | 1467.2
methylsulfonyloxy: CS(=O)(=O)OCC(=O)OCC1CC1 | CS(=O)(=O)O[CH-]C(=O)OCC1CC1 | 1472.7
dimethylamino: CN(C)CC(=O)OCC1CC1 | CN(C)[CH-]C(=O)OCC1CC1 | 1541.4